## Electron affinities of radicals (calculated, gas phase, 298.15 K, from a machine-learned potential, ±2 kJ/mol)

radical: anion | electron affinity (kJ/mol)
[S]N1CCCC1: [S-]N1CCCC1 | 118.7
C#C[C](N)C(=O)NC: C#C[C-](N)C(=O)NC | 121.2
C#C[C](N)C(=O)NCC(C)(C)C: C#C[C-](N)C(=O)NCC(C)(C)C | 125.5
[S]N1CCC(c2ccccc2)C1: [S-]N1CCC(c2ccccc2)C1 | 137.2
C#C[C](N)C(=O)NCC(=O)OC: C#C[C-](N)C(=O)NCC(=O)OC | 152.5
C#CC(N)C(=O)N[CH]C(=O)OC: C#CC(N)C(=O)N[CH-]C(=O)OC | 171.8
C#CC([NH])C(=O)NC: C#CC([NH-])C(=O)NC | 174.3
C#CC([NH])C(=O)NCC(C)(C)C: C#CC([NH-])C(=O)NCC(C)(C)C | 185.6
C#C[C](N)C(=O)NCBr: C#C[C-](N)C(=O)NCBr | 189.7
C#CC(N)C(=O)[N]C: C#CC(N)C(=O)[N-]C | 282.7
C#CC(N)C(=O)[N]CC(C)(C)C: C#CC(N)C(=O)[N-]CC(C)(C)C | 293.8
C#CC(N)C(=O)[N]CC(=O)OC: C#CC(N)C(=O)[N-]CC(=O)OC | 319.8
[C]#CC(N)C(=O)NC: [C-]#CC(N)C(=O)NC | 345.2
[C]#CC(N)C(=O)NCC(C)(C)C: [C-]#CC(N)C(=O)NCC(C)(C)C | 347.7
[C]#CC(N)C(=O)NCC(=O)OC: [C-]#CC(N)C(=O)NCC(=O)OC | 349.1
[C]#CC(N)C(=O)NCBr: [C-]#CC(N)C(=O)NCBr | 367.3